**Bond strengths, computed (isolated molecules, 298.15 K, some bonds left out, ±2 kJ/mol)**

CC(=O)Oc1cccc(C(=O)CS)c1

bond: radicals formed, bond dissociation enthalpy (kJ/mol)
C-C: [CH3] + O=[C]Oc1cccc(C(=O)CS)c1, 393.3
C-O: C[C]=O + [O]c1cccc(C(=O)CS)c1, 323.7
C-O: CC([O])=O + O=C(CS)c1c[c]ccc1, 419.7
C-C: CC(=O)Oc1c[c]ccc1 + O=[C]CS, 411.4
C-C: CC(=O)Oc1cccc([C]=O)c1 + [CH2]S, 324.2
C-S: [CH2]C(=O)c1cccc(OC(C)=O)c1 + [SH], 285.5
C-H: [CH2]C(=O)Oc1cccc(C(=O)CS)c1 + [H], 413.6
C-H: CC(=O)Oc1[c]ccc(C(=O)CS)c1 + [H], 480.9
C-H: CC(=O)Oc1c[c]cc(C(=O)CS)c1 + [H], 473.2
C-H: CC(=O)Oc1cc[c]c(C(=O)CS)c1 + [H], 471.3
C-H: CC(=O)Oc1cccc(C(=O)[CH]S)c1 + [H], 339.3
S-H: CC(=O)Oc1cccc(C(=O)C[S])c1 + [H], 365.9
C-H: CC(=O)Oc1[c]c(C(=O)CS)ccc1 + [H], 465.7

C[Si](C)(C)C1=CC1c1ccc(N)cc1

C-Si: [CH3] + C[Si](C)C1=CC1c1ccc(N)cc1, 382.9
C-Si: C[Si](C)C + Nc1ccc(C2[C]=C2)cc1, 432.8
C-C: C[Si](C)(C)C1=C[CH]1 + Nc1cc[c]cc1, 447.0
C-N: C[Si](C)(C)C1=CC1c1cc[c]cc1 + [NH2], 433.5
C-H: [CH2][Si](C)(C)C1=CC1c1ccc(N)cc1 + [H], 424.0
C-H: C[Si](C)(C)C1=[C]C1c1ccc(N)cc1 + [H], 425.6
C-H: C[Si](C)(C)C1=C[C]1c1ccc(N)cc1 + [H], 388.2
C-H: C[Si](C)(C)C1=CC1c1[c]cc(N)cc1 + [H], 471.0
C-H: C[Si](C)(C)C1=CC1c1c[c]c(N)cc1 + [H], 471.5
N-H: C[Si](C)(C)C1=CC1c1ccc([NH])cc1 + [H], 370.4

NC(CCl)C[N+](=O)[O-]

C-N: [NH2] + O=[N+]([O-])C[CH]CCl, 363.7
C-C: N[CH]C[N+](=O)[O-] + [CH2]Cl, 330.0
C-Cl: [CH2]C(N)C[N+](=O)[O-] + [Cl], 359.2
C-C: N[CH]CCl + [CH2][N+](=O)[O-], 337.2
N-H: [NH]C(CCl)C[N+](=O)[O-] + [H], 432.9
C-H: N[C](CCl)C[N+](=O)[O-] + [H], 366.2
C-H: NC([CH]Cl)C[N+](=O)[O-] + [H], 412.5
C-H: NC([CH][N+](=O)[O-])CCl + [H], 405.7
C-N: [CH2]C(N)CCl + O=[N+][O-], 255.4

N#CC1CCOC1

C-C: [C]#N + [CH]1CCOC1, 492.8
C-H: N#C[C]1CCOC1 + [H], 375.4
C-H: N#CC1[CH]COC1 + [H], 415.3
C-H: N#CC1C[CH]OC1 + [H], 394.1
C-H: N#CC1[CH]OCC1 + [H], 396.1

O=C(Nc1cnccn1)C1CCCSC1

C-N: O=[C]C1CCCSC1 + [NH]c1cnccn1, 362.5
C-N: [NH]C(=O)C1CCCSC1 + [c]1cnccn1, 459.1
C-C: O=[C]Nc1cnccn1 + [CH]1CCCSC1, 362.8
N-H: O=C([N]c1cnccn1)C1CCCSC1 + [H], 428.0
C-H: O=C(Nc1[c]nccn1)C1CCCSC1 + [H], 455.3
C-H: O=C(Nc1cn[c]cn1)C1CCCSC1 + [H], 455.1
C-H: O=C(Nc1cnc[c]n1)C1CCCSC1 + [H], 452.2
C-H: O=C(Nc1cnccn1)C1[CH]CCSC1 + [H], 417.1
C-H: O=C(Nc1cnccn1)C1C[CH]CSC1 + [H], 410.7
C-H: O=C(Nc1cnccn1)C1CC[CH]SC1 + [H], 392.5
C-H: O=C(Nc1cnccn1)C1[CH]SCCC1 + [H], 385.6

CSc1ccnc(C)n1

C-S: [CH3] + Cc1nccc([S])n1, 322.6
C-S: C[S] + Cc1n[c]ccn1, 354.0
C-C: CSc1ccn[c]n1 + [CH3], 428.2
C-H: [CH2]Sc1ccnc(C)n1 + [H], 397.7
C-H: CSc1[c]cnc(C)n1 + [H], 480.9
C-H: CSc1c[c]nc(C)n1 + [H], 446.9
C-H: [CH2]c1nccc(SC)n1 + [H], 386.9